Computed reaction thermochemistry (gas phase, 298.15 K, ±0.019 to 0.04 eV)

{"reaction": "C#CCCSSCc1ccc(OC)cc1 + ClCl (chlorine) → C#CCCSSCc1ccc(OC)cc1Cl + Cl (hydrogen chloride)", "type": "chlorination of the aromatic ring", "delta_h_ev": -1.281}
{"reaction": "C#CCSSC + [H][H] (hydrogen) → C=CCSSC", "type": "hydrogenation of the C#C bond to C=C", "delta_h_ev": -1.846}